Acidities (calculated, gas phase, 298.15 K, machine-learned potential, ±0.5 kcal/mol)

**OCCN1C=CNC=C1**

| ion formed | atom | deprotonation enthalpy (kcal/mol) |
| --- | --- | --- |
| OCCN1C=C[N-]C=C1 | N | 356.9 |
| [O-]CCN1C=CNC=C1 | O | 372.6 |

**CC(C)(C)c1cccc(C(=O)NCS)c1**

| ion formed | atom | deprotonation enthalpy (kcal/mol) |
| --- | --- | --- |
| CC(C)(C)c1cccc(C(=O)NC[S-])c1 | S | 342.5 |
| CC(C)(C)c1cccc(C(=O)[N-]CS)c1 | N | 344.8 |

**CC(=O)C1CCN(F)C1**

| ion formed | atom | deprotonation enthalpy (kcal/mol) |
| --- | --- | --- |
| [CH2-]C(=O)C1CCN(F)C1 | C | 358.2 |
| CC(=O)[C-]1CCN(F)C1 | C | 361.3 |

**COCC(O)CF**

| ion formed | atom | deprotonation enthalpy (kcal/mol) |
| --- | --- | --- |
| COCC([O-])CF | O | 366.1 |

**NC(=O)N1CCC(C(F)(F)F)C1**

| ion formed | atom | deprotonation enthalpy (kcal/mol) |
| --- | --- | --- |
| [NH-]C(=O)N1CCC(C(F)(F)F)C1 | N | 356.6 |

**N#CCOC(=O)C(O)Br**

| ion formed | atom | deprotonation enthalpy (kcal/mol) |
| --- | --- | --- |
| N#C[CH-]OC(=O)C(O)Br | C | 353.2 |
| N#CCOC(=O)[C-](O)Br | C | 356.6 |

**CSC1COC(C(N)=O)C1**

| ion formed | atom | deprotonation enthalpy (kcal/mol) |
| --- | --- | --- |
| CSC1COC(C([NH-])=O)C1 | N | 356.9 |
| CSC1CO[C-](C(N)=O)C1 | C | 375.8 |

**COC(=O)CC(C)(C)N**

| ion formed | atom | deprotonation enthalpy (kcal/mol) |
| --- | --- | --- |
| COC(=O)[CH-]C(C)(C)N | C | 366.8 |
| COC(=O)CC(C)(C)[NH-] | N | 388.9 |

**N=C(O)CCl**

| ion formed | atom | deprotonation enthalpy (kcal/mol) |
| --- | --- | --- |
| N=C([O-])CCl | O | 343.2 |

**CS(=O)(=O)c1cc(Br)ccn1**

| ion formed | atom | deprotonation enthalpy (kcal/mol) |
| --- | --- | --- |
| [CH2-]S(=O)(=O)c1cc(Br)ccn1 | C | 358.7 |